Computed reaction thermochemistry (isolated molecules, 298.15 K, machine-learned potential, ±0.04 eV)

reaction,type,reaction enthalpy (eV)
CC(=O)Nc1cccc(C(=O)NCC#N)c1 + ClCl → CC(=O)Nc1cccc(C(=O)NCC#N)c1Cl + Cl,chlorination of the aromatic ring,-1.122